Relaxed molecules, calculated positions (Å). Atoms in the order of the SMILES, hydrogens last

O=C(Cc1ccncc1)CC(F)F

Double bond: O1=C2
Aromatic bonds: C4:C5, C4:C9, C5:C6, C6:N7, N7:C8, C8:C9

Angles: O1–C2–C3 122°, O1–C2–C10 120°, C3–C2–C10 117°, C2–C3–C4 111°, C3–C4–C5 120°, C3–C4–C9 122°, C5–C4–C9 117°, C4–C5–C6 119°, C5–C6–N7 124°, C6–N7–C8 117°, N7–C8–C9 124°, C4–C9–C8 119°, C2–C10–C11 109°, C10–C11–F12 109°, C10–C11–F13 110°, F12–C11–F13 107°

{"atoms": ["O", "C", "C", "C", "C", "C", "N", "C", "C", "C", "C", "F", "F", "H", "H", "H", "H", "H", "H", "H", "H", "H"],
 "positions": [[0.32, 1.138, -2.468], [0.175, 1.013, -1.275], [-1.11, 0.491, -0.665], [-0.869, -0.822, 0.033], [-0.525, -1.957, -0.696], [-0.294, -3.148, -0.021], [-0.375, -3.279, 1.306], [-0.701, -2.186, 1.998], [-0.952, -0.948, 1.415], [1.288, 1.408, -0.321], [1.366, 2.912, -0.252], [0.193, 3.403, 0.244], [2.347, 3.289, 0.603], [-1.473, 1.232, 0.05], [-1.837, 0.381, -1.468], [-0.445, -1.918, -1.774], [-0.03, -4.042, -0.571], [-0.765, -2.304, 3.071], [-1.218, -0.101, 2.033], [1.128, 1.024, 0.686], [2.233, 1.032, -0.71], [1.544, 3.382, -1.217]]}

CC(=O)[C@@H]1C(=O)OC[C@H]1Cc1ccccc1

Double bonds: C2=O3, C5=O6
Aromatic bonds: C11:C12, C11:C16, C12:C13, C13:C14, C14:C15, C15:C16

Angles: C1–C2–O3 123°, C1–C2–C4 116°, O3–C2–C4 121°, C2–C4–C5 108°, C2–C4–C9 114°, C5–C4–C9 103°, C4–C5–O6 127°, C4–C5–O7 109°, O6–C5–O7 123°, C5–O7–C8 110°, O7–C8–C9 106°, C4–C9–C8 101°, C4–C9–C10 112°, C8–C9–C10 111°, C9–C10–C11 113°, C10–C11–C12 121°, C10–C11–C16 120°, C12–C11–C16 119°, C11–C12–C13 121°, C12–C13–C14 120°, C13–C14–C15 120°, C14–C15–C16 120°, C11–C16–C15 121°

{"atoms": ["C", "C", "O", "C", "C", "O", "O", "C", "C", "C", "C", "C", "C", "C", "C", "C", "H", "H", "H", "H", "H", "H", "H", "H", "H", "H", "H", "H", "H", "H"],
 "positions": [[1.146, 2.487, 2.067], [0.621, 2.31, 0.672], [-0.027, 3.15, 0.091], [0.962, 0.981, -0.001], [2.414, 1.047, -0.469], [3.401, 0.967, 0.204], [2.448, 1.226, -1.804], [1.11, 1.369, -2.325], [0.19, 0.728, -1.287], [0.004, -0.77, -1.554], [-0.813, -1.449, -0.489], [-0.221, -2.32, 0.425], [-0.973, -2.914, 1.434], [-2.332, -2.642, 1.541], [-2.934, -1.776, 0.633], [-2.178, -1.185, -0.372], [0.61, 1.805, 2.73], [2.2, 2.211, 2.102], [0.997, 3.51, 2.395], [0.878, 0.182, 0.735], [0.903, 2.429, -2.45], [1.088, 0.866, -3.289], [-0.772, 1.236, -1.268], [0.983, -1.25, -1.628], [-0.482, -0.888, -2.525], [0.836, -2.539, 0.343], [-0.499, -3.588, 2.133], [-2.918, -3.102, 2.324], [-3.99, -1.563, 0.707], [-2.654, -0.513, -1.076]]}

C=C/C=C\OCCOC

Double bonds: C1=C2, C3=C4

Angles: C1–C2–C3 124°, C2–C3–C4 124°, C3–C4–O5 122°, C4–O5–C6 116°, O5–C6–C7 112°, C6–C7–O8 109°, C7–O8–C9 112°

{"atoms": ["C", "C", "C", "C", "O", "C", "C", "O", "C", "H", "H", "H", "H", "H", "H", "H", "H", "H", "H", "H", "H"],
 "positions": [[-3.022, 2.819, 0.741], [-1.962, 2.185, 0.225], [-0.835, 1.721, 1.011], [0.226, 1.082, 0.502], [0.338, 0.838, -0.831], [1.468, 0.08, -1.226], [1.246, -1.404, -1.082], [1.265, -1.737, 0.285], [0.964, -3.097, 0.495], [-3.093, 3.023, 1.802], [-3.839, 3.147, 0.115], [-1.919, 1.997, -0.841], [-0.84, 1.894, 2.078], [1.043, 0.73, 1.117], [1.637, 0.319, -2.274], [2.347, 0.38, -0.651], [2.038, -1.944, -1.619], [0.283, -1.673, -1.529], [0.994, -3.276, 1.565], [1.696, -3.743, 0.001], [-0.033, -3.343, 0.117]]}

N#Cc1ccc(CC=C=CCO)cc1

Double bonds: C8=C9, C9=C10
Triple bond: N1#C2
Aromatic bonds: C3:C4, C3:C14, C4:C5, C5:C6, C6:C13, C13:C14

Angles: N1–C2–C3 180°, C2–C3–C4 120°, C2–C3–C14 120°, C4–C3–C14 120°, C3–C4–C5 120°, C4–C5–C6 121°, C5–C6–C7 121°, C5–C6–C13 119°, C7–C6–C13 120°, C6–C7–C8 112°, C7–C8–C9 123°, C8–C9–C10 176°, C9–C10–C11 122°, C10–C11–O12 111°, C6–C13–C14 121°, C3–C14–C13 120°

{"atoms": ["N", "C", "C", "C", "C", "C", "C", "C", "C", "C", "C", "O", "C", "C", "H", "H", "H", "H", "H", "H", "H", "H", "H", "H", "H"],
 "positions": [[-1.185, -3.466, 3.279], [-1.198, -2.613, 2.496], [-1.22, -1.555, 1.528], [-1.546, -1.833, 0.2], [-1.578, -0.802, -0.729], [-1.292, 0.509, -0.356], [-1.246, 1.605, -1.38], [0.146, 1.79, -1.952], [1.142, 0.993, -1.663], [2.096, 0.182, -1.282], [2.877, 0.405, -0.017], [2.588, -0.602, 0.942], [-0.968, 0.774, 0.976], [-0.933, -0.245, 1.918], [-1.766, -2.848, -0.095], [-1.821, -1.021, -1.761], [-1.566, 2.548, -0.933], [-1.943, 1.389, -2.192], [0.298, 2.626, -2.624], [2.297, -0.724, -1.842], [2.663, 1.401, 0.375], [3.946, 0.33, -0.205], [1.637, -0.596, 1.087], [-0.74, 1.787, 1.277], [-0.688, -0.035, 2.949]]}